## Deprotonation enthalpy by substituent, calculated (isolated molecules, 298.15 K, ±1.8 kJ/mol)

substituent	molecule	product	deprotonation enthalpy (kJ/mol)
cyano	CCCC(N)C#N	CCCC([NH-])C#N	1580.3
hydroxymethyl	CCCC(N)CO	CCCC([NH-])CO	1594.2
chloromethyl	CCCC(N)CCl	CCCC([NH-])CCl	1597.0
hydroxy	CCCC(N)O	CCCC([NH-])O	1598.3
4-chlorophenyl	CCCC(N)c1ccc(Cl)cc1	CCCC([NH-])c1ccc(Cl)cc1	1604.3
4-fluorophenyl	CCCC(N)c1ccc(F)cc1	CCCC([NH-])c1ccc(F)cc1	1613.7
fluoromethyl	CCCC(N)CF	CCCC([NH-])CF	1632.6
allyl	C=CCC(N)CCC	C=CCC([NH-])CCC	1634.7
methoxymethyl	CCCC(N)COC	CCCC([NH-])COC	1638.9